Calculated positions (Å) and forces (kJ/mol/Å, ±0.9), a distorted molecule. Atoms in the order of the SMILES, hydrogens last

# CC(C)CC(=O)S(C)(=O)=O

Energy above the relaxed shape: 143.2 kJ/mol

22
positions, forces
C -1.337 1.539 -1.197 100.1 108.1 6.8
C -1.600 0.553 -0.142 -88.7 -141.9 258.2
C -2.879 -0.225 -0.385 -265.0 304.8 -63.2
C -0.544 -0.493 -0.065 235.5 39.7 130.8
C 0.801 -0.001 0.492 -167.2 231.6 75.5
O 0.965 1.137 0.944 20.6 -202.9 -70.4
S 2.119 -1.195 0.462 166.6 316.0 -481.7
C 3.408 -0.333 1.083 263.6 -327.3 446.9
O 1.827 -2.296 1.196 -165.9 -453.3 364.4
O 2.433 -1.367 -0.926 -47.7 -1.2 -50.7
H -1.309 1.090 -2.175 22.8 -29.6 -35.5
H -0.398 2.052 -0.961 -5.7 -10.6 -42.6
H -2.080 2.297 -1.230 -77.8 61.5 3.5
H -1.662 0.996 0.941 4.6 -32.0 -200.3
H -3.727 0.569 -0.413 109.8 -103.3 -20.9
H -2.974 -0.725 -1.340 44.9 -22.1 -17.3
H -3.250 -0.836 0.392 30.2 -101.3 94.7
H -0.292 -0.981 -0.954 16.0 -38.6 -200.9
H -0.783 -1.349 0.527 -54.5 -44.1 92.4
H 3.205 -0.076 2.121 -8.8 22.3 -1.8
H 3.696 0.456 0.571 70.3 369.7 -251.9
H 4.382 -0.980 1.155 -203.9 54.3 -35.9

Bond to hydrogen, length, relaxed length, force on H away from its neighbour:
C1–H11 1.077 1.091 45.2
C1–H12 1.096 1.088 -19.0
C1–H13 1.062 1.090 98.2
C2–H14 1.172 1.092 -197.5
C3–H15 1.162 1.090 -150.2
C3–H16 1.082 1.090 21.5
C3–H17 1.056 1.089 117.7
C4–H18 1.045 1.094 192.8
C4–H19 1.068 1.095 98.8
C8–H20 1.088 1.085 5.2
C8–H21 0.984 1.085 448.2
C8–H22 1.172 1.087 -201.7